Effects of one substituent (calculated, gas phase, 298.15 K, from a machine-learned potential, ±2 kJ/mol):

**Bond dissociation enthalpy**

| substituent | molecule | product | bond dissociation enthalpy (kJ/mol) |
| --- | --- | --- | --- |
| phenyl | CC(C)(C)CC(=O)NCc1ccccc1 | CC(C)(C)CC(=O)[N]Cc1ccccc1 + [H] | 451 |
| carbamoyl | CC(C)(C)CC(=O)NCC(N)=O | CC(C)(C)CC(=O)[N]CC(N)=O + [H] | 456 |
| methyl | CCNC(=O)CC(C)(C)C | CC[N]C(=O)CC(C)(C)C + [H] | 451 |
| vinyl | C=CCNC(=O)CC(C)(C)C | C=CC[N]C(=O)CC(C)(C)C + [H] | 453 |
| chloro | CC(C)(C)CC(=O)NCCl | CC(C)(C)CC(=O)[N]CCl + [H] | 461 |
| nitro | CC(C)(C)CC(=O)NC[N+](=O)[O-] | CC(C)(C)CC(=O)[N]C[N+](=O)[O-] + [H] | 464 |
| ethyl | CCCNC(=O)CC(C)(C)C | CCC[N]C(=O)CC(C)(C)C + [H] | 450 |
| benzyl | CC(C)(C)CC(=O)NCCc1ccccc1 | CC(C)(C)CC(=O)[N]CCc1ccccc1 + [H] | 449 |
| aminomethyl | CC(C)(C)CC(=O)NCCN | CC(C)(C)CC(=O)[N]CCN + [H] | 453 |
| cyclopropyl | CC(C)(C)CC(=O)NCC1CC1 | CC(C)(C)CC(=O)[N]CC1CC1 + [H] | 453 |
| methoxy | COCNC(=O)CC(C)(C)C | COC[N]C(=O)CC(C)(C)C + [H] | 455 |
| fluoro | CC(C)(C)CC(=O)NCF | CC(C)(C)CC(=O)[N]CF + [H] | 461 |
| dimethylamino | CN(C)CNC(=O)CC(C)(C)C | CN(C)C[N]C(=O)CC(C)(C)C + [H] | 451 |
| amino | CC(C)(C)CC(=O)NCN | CC(C)(C)CC(=O)[N]CN + [H] | 453 |
| acetoxy | CC(=O)OCNC(=O)CC(C)(C)C | CC(=O)OC[N]C(=O)CC(C)(C)C + [H] | 461 |
| hydroxy | CC(C)(C)CC(=O)NCO | CC(C)(C)CC(=O)[N]CO + [H] | 452 |
| mercapto | CC(C)(C)CC(=O)NCS | CC(C)(C)CC(=O)[N]CS + [H] | 451 |
| 4-aminophenyl | CC(C)(C)CC(=O)NCc1ccc(N)cc1 | CC(C)(C)CC(=O)[N]Cc1ccc(N)cc1 + [H] | 449 |
| cyano | CC(C)(C)CC(=O)NCC#N | CC(C)(C)CC(=O)[N]CC#N + [H] | 456 |
| trifluoromethyl | CC(C)(C)CC(=O)NCC(F)(F)F | CC(C)(C)CC(=O)[N]CC(F)(F)F + [H] | 458 |

| substituent | molecule | product | bond dissociation enthalpy (kJ/mol) |
| --- | --- | --- | --- |
| dimethylamino | C=CCNc1cccc(N(C)C)c1 | C=CC[N]c1cccc(N(C)C)c1 + [H] | 373 |
| bromo | C=CCNc1cccc(Br)c1 | C=CC[N]c1cccc(Br)c1 + [H] | 376 |
| cyclopropyl | C=CCNc1cccc(C2CC2)c1 | C=CC[N]c1cccc(C2CC2)c1 + [H] | 371 |
| acetyl | C=CCNc1cccc(C(C)=O)c1 | C=CC[N]c1cccc(C(C)=O)c1 + [H] | 375 |
| ethynyl | C#Cc1cccc(NCC=C)c1 | C#Cc1cccc([N]CC=C)c1 + [H] | 376 |
| amino | C=CCNc1cccc(N)c1 | C=CC[N]c1cccc(N)c1 + [H] | 372 |
| hydroxy | C=CCNc1cccc(O)c1 | C=CC[N]c1cccc(O)c1 + [H] | 373 |
| aminomethyl | C=CCNc1cccc(CN)c1 | C=CC[N]c1cccc(CN)c1 + [H] | 373 |
| mercapto | C=CCNc1cccc(S)c1 | C=CC[N]c1cccc(S)c1 + [H] | 375 |
| methyl | C=CCNc1cccc(C)c1 | C=CC[N]c1cccc(C)c1 + [H] | 372 |
| carbamoyl | C=CCNc1cccc(C(N)=O)c1 | C=CC[N]c1cccc(C(N)=O)c1 + [H] | 375 |
| methylsulfonyl | C=CCNc1cccc(S(C)(=O)=O)c1 | C=CC[N]c1cccc(S(C)(=O)=O)c1 + [H] | 380 |
| methylthio | C=CCNc1cccc(SC)c1 | C=CC[N]c1cccc(SC)c1 + [H] | 374 |
| nitro | C=CCNc1cccc([N+](=O)[O-])c1 | C=CC[N]c1cccc([N+](=O)[O-])c1 + [H] | 381 |
| phenyl | C=CCNc1cccc(-c2ccccc2)c1 | C=CC[N]c1cccc(-c2ccccc2)c1 + [H] | 374 |
| formyl | C=CCNc1cccc(C=O)c1 | C=CC[N]c1cccc(C=O)c1 + [H] | 378 |
| acetoxy | C=CCNc1cccc(OC(C)=O)c1 | C=CC[N]c1cccc(OC(C)=O)c1 + [H] | 375 |
| benzyl | C=CCNc1cccc(Cc2ccccc2)c1 | C=CC[N]c1cccc(Cc2ccccc2)c1 + [H] | 373 |
| hydroxymethyl | C=CCNc1cccc(CO)c1 | C=CC[N]c1cccc(CO)c1 + [H] | 372 |
| acetamido | C=CCNc1cccc(NC(C)=O)c1 | C=CC[N]c1cccc(NC(C)=O)c1 + [H] | 374 |

**Deprotonation enthalpy**

| substituent | molecule | product | deprotonation enthalpy (kJ/mol) |
| --- | --- | --- | --- |
| hydroxy | O=C(CO)COC(F)(F)F | O=C([CH-]OC(F)(F)F)CO | 1443 |
| methylsulfonyl | CS(=O)(=O)CC(=O)COC(F)(F)F | CS(=O)(=O)CC(=O)[CH-]OC(F)(F)F | 1412 |
| fluoromethyl | O=C(CCF)COC(F)(F)F | O=C([CH-]OC(F)(F)F)CCF | 1452 |
| acetoxy | CC(=O)OCC(=O)COC(F)(F)F | CC(=O)OCC(=O)[CH-]OC(F)(F)F | 1460 |
| isopropenyl | C=C(C)CC(=O)COC(F)(F)F | C=C(C)CC(=O)[CH-]OC(F)(F)F | 1468 |
| H | CC(=O)COC(F)(F)F | CC(=O)[CH-]OC(F)(F)F | 1484 |